Geometry (calculated, gas phase, Å, at the energy minimum)

O=C(c1cnncn1)c1cccc2ccccc12, C14H9N3O:

27
C14H9N3O
O -2.156 -0.329 1.071
C -0.988 -0.660 0.984
C -0.615 -2.001 1.572
C -1.376 -2.518 2.627
N -1.131 -3.713 3.142
N -0.148 -4.441 2.606
C 0.540 -3.917 1.600
N 0.372 -2.708 1.048
C 0.061 0.172 0.351
C 1.330 0.140 0.890
C 2.348 0.985 0.411
C 2.090 1.832 -0.633
C 0.810 1.876 -1.237
C 0.562 2.737 -2.334
C -0.670 2.774 -2.930
C -1.705 1.947 -2.448
C -1.500 1.109 -1.381
C -0.235 1.050 -0.741
H -2.189 -1.953 3.060
H 1.322 -4.542 1.192
H 1.548 -0.532 1.707
H 3.327 0.955 0.866
H 2.866 2.481 -1.018
H 1.370 3.359 -2.696
H -0.851 3.430 -3.769
H -2.675 1.973 -2.924
H -2.308 0.496 -1.016

Rotational constants (GHz): 1.061, 0.250, 0.217

O=C(c1cnnnc1)[C@H](c1ccccc1)c1cnccn1, C15H11N5O:

32
C15H11N5O
O -0.566 2.409 -0.227
C -0.299 1.372 -0.791
C -0.897 1.083 -2.135
C -1.676 2.042 -2.766
N -2.232 1.834 -3.959
N -2.044 0.675 -4.576
N -1.314 -0.284 -4.039
C -0.747 -0.096 -2.842
C 0.608 0.310 -0.186
C -0.217 -0.887 0.254
C -1.496 -0.737 0.789
C -2.214 -1.850 1.214
C -1.662 -3.121 1.106
C -0.386 -3.277 0.573
C 0.331 -2.166 0.148
C 1.467 0.854 0.929
C 0.927 1.335 2.125
N 1.689 1.795 3.112
C 3.007 1.771 2.896
C 3.548 1.295 1.712
N 2.782 0.834 0.719
H -1.860 3.003 -2.308
H -0.179 -0.938 -2.469
H 1.303 -0.017 -0.963
H -1.938 0.248 0.878
H -3.205 -1.723 1.625
H -2.221 -3.985 1.434
H 0.049 -4.262 0.487
H 1.326 -2.286 -0.262
H -0.142 1.346 2.284
H 3.642 2.141 3.689
H 4.617 1.280 1.552

Rotational constants (GHz): 0.441, 0.239, 0.183

O=C(c1cnnnc1)c1nnsc1Cl, C6H2ClN5OS:

16
C6H2ClN5OS
O 1.895 -0.617 -0.744
C 0.867 -0.121 -0.332
C -0.237 -1.001 0.158
C 0.076 -2.287 0.574
N -0.851 -3.148 0.990
N -2.126 -2.782 0.990
N -2.502 -1.583 0.589
C -1.586 -0.694 0.187
C 0.700 1.351 -0.297
N -0.280 1.926 0.461
N -0.293 3.209 0.441
S 0.927 3.822 -0.546
C 1.492 2.278 -0.947
Cl 2.797 2.024 -1.990
H 1.098 -2.640 0.582
H -1.976 0.265 -0.115

Rotational constants (GHz): 1.237, 0.324, 0.264

O=C(c1cnno1)[C@H]1CCC[C@H]2CCCC[C@H]21, C13H18N2O2:

35
C13H18N2O2
O -2.335 0.100 2.154
C -1.144 -0.080 2.018
C -0.226 0.576 2.990
C -0.471 1.478 3.973
N 0.733 1.745 4.578
N 1.653 1.081 4.040
O 1.082 0.298 2.991
C -0.529 -0.900 0.916
C -1.558 -1.791 0.235
C -0.864 -2.652 -0.811
C -0.180 -1.768 -1.844
C 0.821 -0.786 -1.233
C 1.355 0.162 -2.328
C 1.639 1.559 -1.793
C 0.347 2.211 -1.281
C -0.603 1.183 -0.637
C 0.219 0.027 -0.070
H -1.391 1.936 4.280
H 0.235 -1.536 1.380
H -2.061 -2.405 0.982
H -2.328 -1.174 -0.232
H -0.126 -3.294 -0.321
H -1.584 -3.310 -1.298
H 0.335 -2.372 -2.594
H -0.948 -1.203 -2.380
H 1.655 -1.365 -0.824
H 2.245 -0.268 -2.789
H 0.606 0.243 -3.122
H 2.375 1.496 -0.988
H 2.087 2.181 -2.569
H -0.164 2.708 -2.107
H 0.594 2.987 -0.555
H -1.306 0.802 -1.380
H -1.209 1.665 0.132
H 1.050 0.466 0.488

Rotational constants (GHz): 0.730, 0.346, 0.285